# Conformers of CS(=O)(=O)[C@@H]1OCN[C@H]1Cl (computed, gas phase, atoms numbered as in the SMILES, hydrogens last, machine-learned potential, ±0.1 kcal/mol)

conformer  shape             relative energy (kcal/mol)
1          C1-S2-C5-O6 -53°  0.00
2          C1-S2-C5-O6 43°   2.90
3          C1-S2-C5-O6 -58°  3.12
4          C1-S2-C5-O6 -58°  3.35
5          C1-S2-C5-O6 51°   5.64